Bonds broken and formed, computed (gas phase, 298.15 K, bond dissociation enthalpies in kJ/mol, ±2 kJ/mol)

CCC(N)C(N)=O + CCl (chloromethane) -> CCCC(N)C(N)=O + Cl (hydrogen chloride)
Broken: C-H in CCC(N)C(N)=O 421, C-Cl in CCl (chloromethane) 350
Formed: C-C in CCCC(N)C(N)=O 370, H-Cl in Cl (hydrogen chloride) 431
ΔH = 771 - 801 = -30 kJ/mol